Calculated positions (Å) and forces (eV/Å, ±0.009), a distorted molecule. Atoms in the order of the SMILES, hydrogens last

C#C[C@H](C=C)O/C=C\C(N)=O

Energy above the relaxed shape: 7.144 eV

{"atoms": ["C", "C", "C", "C", "C", "O", "C", "C", "C", "N", "O", "H", "H", "H", "H", "H", "H", "H", "H", "H"],
 "positions": [[1.453, -2.105, 1.855], [0.464, -1.822, 0.916], [-0.208, -1.255, -0.142], [0.511, -1.419, -1.507], [1.728, -1.835, -1.545], [-0.739, -0.031, 0.034], [0.407, 0.798, 0.2], [-0.136, 2.174, 0.259], [-1.227, 2.969, 0.381], [-2.399, 2.168, 0.48], [-1.488, 4.09, 0.4], [2.04, -2.558, 2.637], [-1.065, -2.022, 0.034], [-0.121, -1.147, -2.318], [2.063, -2.114, -2.723], [2.369, -2.363, -0.855], [1.218, 0.545, 0.181], [0.952, 2.775, 0.368], [-3.325, 2.623, 0.536], [-2.414, 1.109, 0.412]],
 "forces": [[-6.737, 2.006, -6.613], [10.193, -2.635, 9.94], [-2.871, -4.385, -2.532], [-2.812, 0.713, 2.913], [3.144, -2.942, -5.591], [2.534, 1.458, 0.615], [-23.199, 11.207, 0.226], [13.121, -3.336, 0.272], [-7.162, -5.676, 0.202], [-0.985, -2.749, -0.047], [1.428, 7.118, 0.003], [-0.44, 0.058, -0.202], [0.211, 1.077, -1.718], [0.048, 0.198, -0.715], [-0.434, 1.156, 3.213], [-0.317, 0.674, 0.641], [15.752, -5.178, -0.364], [-3.059, -0.785, -0.322], [1.324, -0.223, -0.068], [0.262, 2.245, 0.148]]}